Geometry (computed, gas phase, Å, at the energy minimum):

32
C13H17NO
H -0.7175 3.0547 -1.5967
H 0.1200 2.9188 -3.1578
H 1.6110 1.4739 -0.2969
H -1.4871 -1.2713 -3.2024
H 1.4926 -1.1261 -2.4963
H -0.1456 -0.4361 5.2663
C 0.7427 0.8861 -0.6034
C 0.4783 -2.5988 -1.3316
C -0.1676 -0.1115 4.2364
H 0.9728 -0.1753 -0.5541
C -0.5954 -0.8232 -2.7839
C 0.1846 2.6897 -2.0969
C 0.5773 -1.7226 -2.5541
O -0.3470 1.1596 0.2907
C 0.9466 -0.2702 3.4269
H -0.4416 -3.1457 0.4799
H 1.2419 -3.3639 -1.2411
C -1.3161 0.4736 3.7046
H -1.5511 1.0369 -2.7757
H 1.0452 3.2136 -1.6857
C -0.2218 0.7246 1.5727
H -2.2300 1.3411 1.9559
C -0.4453 -2.4888 -0.3774
H 1.8136 0.0069 1.4886
H -1.2187 -1.7331 -0.4268
N 0.3750 1.2561 -1.9261
H 1.8449 -0.7207 3.8253
H -2.1934 0.6039 4.3225
C 0.9322 0.1443 2.0952
C -1.3465 0.8898 2.3843
C -0.6534 0.4848 -2.5168
H 0.6993 -2.3712 -3.4255

Structure: C=CC/C=C\N(C)COc1ccccc1

27
C8H15NO2S
H -0.1075 -3.8475 1.1383
H -1.1200 0.1308 -2.3206
H 3.0640 -0.6105 0.9184
C 1.0102 1.0216 1.0928
H -2.7206 0.6977 -0.5535
H -0.4510 -2.3376 0.2414
H -0.8726 3.1389 -0.8365
O 2.6506 -3.2501 1.6214
H 0.9306 -0.7428 -1.8070
H 0.7398 -3.5209 -0.3984
H -3.8332 2.6280 -1.4268
C 0.4519 -0.1407 -1.0415
C -1.7239 1.1346 -0.4644
C 0.3059 -3.0756 0.4929
O 0.9701 -1.6819 2.5789
H 0.6635 1.9365 0.6180
H -2.8935 4.2030 -1.6551
C -1.7967 2.5728 -0.8930
H -1.4506 1.0749 0.5870
C -2.8976 3.1667 -1.3503
C -0.7738 0.3367 -1.3154
S 1.5839 -2.3074 1.4410
H 2.5603 -1.4860 -0.5443
N 1.2698 0.0311 0.0663
H 0.2874 0.6931 1.8394
C 2.2062 -0.9957 0.3631
H 1.9468 1.2304 1.6080

Structure: C=CC/C=C\N(C)CS(C)(=O)=O

33
C10H21NSi
H -3.9853 -0.9320 -0.2459
H -3.4031 1.7243 1.2315
H -2.7561 -2.1951 -0.3153
H 0.3784 -0.2327 1.8006
H 3.5873 0.2896 -1.0602
H 3.8132 -3.2201 -0.9074
N -0.1454 1.5907 -0.7071
H 0.4765 3.5628 -0.9601
H -2.1031 1.2286 -1.3002
H -3.5599 -1.8299 1.2088
C 1.5140 -0.1826 -1.0220
C -0.3636 2.9255 -1.2300
C -2.5533 1.2569 1.7317
H -0.8035 -1.2502 2.6333
H -2.8961 0.8931 2.7014
C 3.7013 -2.7288 0.0508
H -1.0077 -0.0721 -1.6991
H 3.9236 -3.3074 0.9355
C 3.3070 -1.4586 0.1297
H 3.1931 -0.9944 1.1039
H -1.8016 2.0274 1.9101
H 0.7795 -0.9760 -1.0600
C -3.1553 -1.3858 0.2979
C 1.1387 1.0964 -0.8640
H 1.9022 1.8658 -0.8133
H 3.1749 -1.1610 -1.9666
H -1.2656 3.3464 -0.7890
C -0.4440 -0.9328 1.6522
C -1.2526 0.6575 -0.9167
H -0.4723 2.9332 -2.3219
C 2.9559 -0.6028 -1.0530
H -0.0443 -1.8085 1.1409
Si -1.8329 -0.1271 0.7033

Structure: C=CC/C=C/N(C)C[Si](C)(C)C

33
C10H21NSi
H -2.2725 -0.7851 -1.1842
H 1.7438 1.4584 -1.2258
N -0.4805 0.3411 -1.4375
Si -1.5306 -0.1907 1.1356
H -3.6504 0.9805 1.6919
H -3.2161 -0.1722 2.9525
C 2.4676 0.6409 -1.2649
C -1.7288 0.0635 -0.7288
C -0.7286 0.7705 -2.8097
H 4.0645 1.5975 -0.0897
H -1.2444 -0.0007 -3.3998
H -0.7485 2.1188 1.5526
H -3.9324 -0.7436 1.4486
H -0.2955 1.0520 2.8842
H 3.0527 0.7907 -2.1777
C 0.4017 -0.7715 -1.4009
H -2.3782 0.9361 -0.8506
H 2.3181 -1.5669 -1.3583
C -0.8744 -1.8923 1.5495
C 3.4334 -0.0988 0.9447
H -1.4844 -2.6743 1.0936
H -0.8903 -2.0479 2.6300
C 1.7302 -0.6565 -1.3458
H 4.1210 0.0549 1.7635
H 0.1519 -2.0215 1.2063
H 0.6129 1.0134 1.3700
H -1.3487 1.6658 -2.7958
H -0.0567 -1.7609 -1.4424
H 0.2160 1.0054 -3.2964
C -3.2406 -0.0141 1.8733
C 3.3945 0.7449 -0.0857
H 2.7776 -0.9573 0.9990
C -0.3844 1.1201 1.7986

Structure: C=CC/C=C\N(C)C[Si](C)(C)C